Computed geometry (gas phase, Å, at the energy minimum):

**CS(=O)(=O)[C@@H]1C[C@@H](S(N)(=O)=O)CC[C@]1(N)C(=O)Cc1cnncn1, C12H19N5O5S2**

Rotational constants (GHz): 0.490, 0.134, 0.123

43
CS(=O)(=O)[C@@H]1C[C@@H](S(N)(=O)=O)CC[C@]1(N)C(=O)Cc1cnncn1
C 2.6482 0.1654 2.2576
H -1.4223 -1.5837 -3.0927
C 0.3054 -0.3458 -2.7407
N 2.3602 -1.1079 4.2545
H 0.5451 2.0570 1.1633
H 0.2613 1.7497 -2.2484
C -1.4952 -0.8860 -1.0648
N 0.7517 2.0324 0.1719
O 1.2629 -1.4863 0.0574
C 0.7607 0.8427 -1.9064
H 0.5046 -0.1545 -3.7942
N -3.7124 -0.0944 -3.1636
O -2.7714 0.2995 1.7218
H 1.8318 1.0073 -2.0367
C 2.5425 -1.0513 2.9458
H -2.5701 -1.0073 -0.9221
C 1.4810 -0.2940 0.1463
H -2.0846 -2.3272 1.2808
O -2.1833 1.7569 -2.5457
O -1.8742 0.5628 -4.7105
S -2.2104 0.5527 -3.3223
H -0.3121 -2.1855 1.5582
H 2.5991 -1.9985 2.4265
H 3.5587 -0.4998 0.4473
C 0.4764 0.7239 -0.3904
H -4.3165 0.5066 -2.6215
H 3.0089 1.2128 0.4467
H -1.4626 -1.9195 2.9019
C -1.2976 -1.8210 1.8306
N 2.2828 0.0422 4.9305
C -1.1732 -0.6758 -2.5410
C -0.9886 0.2534 -0.1756
C 2.7829 0.1987 0.7584
H 0.1844 2.7312 -0.2900
H -1.0064 -1.8162 -0.7820
H -1.6093 1.1329 -0.3582
N 2.5931 1.3038 2.9244
O -0.3807 0.5299 2.3747
H 2.3558 2.0783 4.8283
S -1.3979 -0.0788 1.5536
H -4.1045 -0.3374 -4.0620
C 2.4106 1.1698 4.2456
H 0.8651 -1.2388 -2.4574

**CS(=O)(=O)[C@@H]1C[C@H](S(N)(=O)=O)CC[C@@]1(N)C(=O)Cc1cnncn1, C12H19N5O5S2**

Rotational constants (GHz): 0.447, 0.107, 0.094

43
CS(=O)(=O)[C@@H]1C[C@H](S(N)(=O)=O)CC[C@@]1(N)C(=O)Cc1cnncn1
H -1.8187 3.2422 0.1915
H -1.6628 3.3569 1.9668
H -3.8691 -0.1332 -4.6421
C -0.9602 0.4064 -0.2469
H -0.7541 -1.4505 1.7257
N 4.4142 0.0526 1.9796
C 2.0769 -0.5845 1.8564
N -0.2643 -1.7491 0.8917
N -3.8018 -0.3392 -3.6559
H 6.3541 0.7472 2.1777
C 1.2945 0.1424 0.7847
S -2.7174 -1.5437 -3.3789
H -2.8350 0.5350 -1.3018
O -0.8507 0.6867 2.3825
C 5.3291 0.8915 2.4881
H -2.5559 -1.0185 -0.5421
O -2.1156 -1.8821 -4.6293
O 1.5760 1.2665 0.4296
H -0.2132 3.0021 0.9703
H -1.1103 0.0828 -3.0042
H -4.6974 -0.5445 -3.2370
N 3.8687 2.1071 3.7481
H 1.9095 1.5215 3.6307
N 5.1225 1.8888 3.3352
C -0.3430 -1.7410 -2.1364
S -1.6329 1.1570 1.2634
C -1.2887 2.8747 1.0665
H 1.1900 -0.2768 -1.7556
H 0.1008 -2.0402 -3.0847
C -2.0705 -0.2096 -1.0886
C 0.1510 -0.6122 0.0941
H -0.8697 -2.3687 0.3728
C -1.4726 -0.7435 -2.3870
H -0.7558 -2.6453 -1.6843
H -0.4958 1.2363 -0.7830
C 0.7249 -1.1203 -1.2417
H 1.5036 -1.8535 -1.0280
O -3.3536 -2.5299 -2.5625
C 3.1769 0.2726 2.3885
H 2.4788 -1.5074 1.4385
H 1.3772 -0.8668 2.6427
C 2.9145 1.3188 3.2841
O -3.0546 0.9715 1.2806

**CS(=O)(=O)[C@@H]1C[C@H](S(N)(=O)=O)CC[C@]1(N)C(=O)Cc1cnncn1, C12H19N5O5S2**

Rotational constants (GHz): 0.243, 0.169, 0.118

43
CS(=O)(=O)[C@@H]1C[C@H](S(N)(=O)=O)CC[C@]1(N)C(=O)Cc1cnncn1
C -1.9774 -0.6890 1.0384
O 0.7424 0.3934 -1.3504
N -4.3841 -1.6766 0.3892
O 0.5318 -4.1773 -0.7002
H -4.7359 -1.7703 -0.5527
H 0.7547 -3.0224 -3.2491
N 1.3164 5.1825 -1.1443
H -0.0022 4.9764 0.4023
O -3.6001 0.4293 -0.6693
H 2.8113 1.2775 0.9836
H 0.3739 -1.3439 -2.7468
C 2.5180 1.3075 -0.0624
C 2.1035 2.6896 -0.4572
C 0.2141 0.1712 1.8394
O -4.2199 0.4018 1.7479
H 0.1433 -0.4484 2.7393
H -1.6826 1.1204 2.1774
C 2.6754 3.3885 -1.5228
C 1.0144 -0.6397 0.7986
S 0.9151 -2.8235 -0.9840
H -1.8567 -2.3752 -0.3002
C 0.7890 4.4837 -0.1447
H 2.0356 -1.5009 2.3414
H 3.3671 0.9632 -0.6549
N 1.1318 3.2533 0.2487
H -1.3191 -0.8276 -0.9837
H -2.0912 -1.3209 1.9236
H -0.8435 -2.6551 -2.5530
H 3.4622 2.9581 -2.1267
C -1.3086 -1.4545 -0.0948
H -1.1322 1.2155 0.5091
C 0.2105 -2.3964 -2.5446
C 1.3732 0.3387 -0.3187
H 2.7364 -1.7370 0.8719
C -1.1829 0.5656 1.3850
H 0.7874 1.0590 2.1062
N 2.2902 4.6133 -1.8537
H -5.1002 -1.8226 1.0860
C 0.1301 -1.8060 0.2954
O 2.3139 -2.4781 -1.0367
N 2.2403 -1.0699 1.4500
S -3.6404 -0.2233 0.6014
H 0.0951 -2.5294 1.1162

**CCC/C=C/c1cccc(C(C)=O)c1, C13H16O**

Rotational constants (GHz): 1.339, 0.269, 0.230

30
CCC/C=C/c1cccc(C(C)=O)c1
H -0.3417 -5.2742 -1.3631
H 3.4073 4.8700 1.4892
C -0.2756 -3.2247 -2.0030
C -0.6261 0.9803 0.6626
H -1.9314 -4.1716 -0.0071
H -2.2010 -0.5184 2.1943
C -0.6592 -4.6680 -2.2112
H -0.1824 -5.0277 -3.1169
H -1.7409 -4.7661 -2.2998
C -2.1526 -2.4129 1.1940
C -0.9652 -0.4312 0.4430
H 2.7787 2.8518 0.1490
C -1.8111 -1.0762 1.3525
H -0.0729 3.5116 1.0195
C -0.4844 -1.1653 -0.6415
C -0.8224 -2.5052 -0.8110
H 0.5504 3.6866 -0.6137
H -1.2083 1.4858 1.4271
C 0.6485 3.1043 0.3076
H 0.9383 1.1795 -0.7209
C 2.0648 3.2888 0.8511
C 2.4023 4.7533 1.0868
C -1.6596 -3.1333 0.1138
H -2.8048 -2.8910 1.9111
H 2.1618 2.7268 1.7819
C 0.3266 1.6723 0.0284
O 0.4598 -2.6573 -2.7859
H 0.1519 -0.7115 -1.3876
H 2.3452 5.3195 0.1569
H 1.7042 5.2040 1.7926